Bond lengths and angles (computed, gas phase, atoms numbered as in the SMILES, hydrogens last)

**C[C@]12C[C@H](CO)C[C@H]3SCC[C@H]3[C@H]1OC[C@H]2C=O**

bond: length (Å)
C1-C2: 1.523
C2-C3: 1.535
C3-C4: 1.530
C4-C5: 1.526
C5-O6: 1.417
C4-C7: 1.548
C7-C8: 1.526
C8-S9: 1.837
S9-C10: 1.814
C10-C11: 1.515
C11-C12: 1.530
C12-C13: 1.523
C13-O14: 1.418
O14-C15: 1.421
C15-C16: 1.533
C16-C17: 1.505
C17=O18: 1.209
C13-C2: 1.538
C16-C2: 1.565
C12-C8: 1.546

angle: value (degrees)
C1-C2-C3: 109.1
C1-C2-C13: 111.5
C1-C2-C16: 111.5
C3-C2-C13: 113.3
C3-C2-C16: 112.0
C13-C2-C16: 99.2
C2-C3-C4: 116.7
C3-C4-C5: 109.6
C3-C4-C7: 114.6
C5-C4-C7: 109.5
C4-C5-O6: 113.3
C4-C7-C8: 115.1
C7-C8-S9: 109.6
C7-C8-C12: 116.4

**C[C@]12C[C@H](CO)C[C@H]3SCC[C@@H]3[C@@H]1OC[C@@H]2C=O**

bond: length (Å)
C1-C2: 1.531
C2-C3: 1.547
C3-C4: 1.534
C4-C5: 1.517
C5-O6: 1.421
C4-C7: 1.545
C7-C8: 1.521
C8-S9: 1.824
S9-C10: 1.833
C10-C11: 1.530
C11-C12: 1.523
C12-C13: 1.521
C13-O14: 1.417
O14-C15: 1.433
C15-C16: 1.536
C16-C17: 1.501
C17=O18: 1.208
C13-C2: 1.539
C16-C2: 1.555
C12-C8: 1.525

angle: value (degrees)
C1-C2-C3: 111.0
C1-C2-C13: 112.5
C1-C2-C16: 108.6
C3-C2-C13: 114.2
C3-C2-C16: 113.7
C13-C2-C16: 96.1
C2-C3-C4: 116.1
C3-C4-C5: 110.1
C3-C4-C7: 113.9
C5-C4-C7: 108.5
C4-C5-O6: 108.3
C4-C7-C8: 114.3
C7-C8-S9: 112.7
C7-C8-C12: 116.4

**C[C@]12C[C@H](CO)C[C@@H]3SCC[C@@H]3[C@H]1OC[C@@H]2C=O**

bond: length (Å)
C1-C2: 1.533
C2-C3: 1.535
C3-C4: 1.539
C4-C5: 1.521
C5-O6: 1.421
C4-C7: 1.526
C7-C8: 1.526
C8-S9: 1.839
S9-C10: 1.817
C10-C11: 1.520
C11-C12: 1.528
C12-C13: 1.527
C13-O14: 1.433
O14-C15: 1.415
C15-C16: 1.516
C16-C17: 1.500
C17=O18: 1.208
C13-C2: 1.561
C16-C2: 1.555
C12-C8: 1.540

angle: value (degrees)
C1-C2-C3: 111.8
C1-C2-C13: 109.4
C1-C2-C16: 110.6
C3-C2-C13: 115.5
C3-C2-C16: 108.2
C13-C2-C16: 100.8
C2-C3-C4: 118.3
C3-C4-C5: 112.7
C3-C4-C7: 114.1
C5-C4-C7: 108.9
C4-C5-O6: 108.3
C4-C7-C8: 115.2
C7-C8-S9: 108.4
C7-C8-C12: 116.7